**Enthalpies of homolysis (calculated, isolated molecules, 298.15 K, some bonds left out, machine-learned potential, ±0.5 kcal/mol)**

CC(C)(C)c1ccc(C=O)s1

bond: radicals formed, enthalpy of homolysis (kcal/mol)
C-H: CC(C)(C)c1c[c]c(C=O)s1 + [H], 115.7
C-H: CC(C)(C)c1[c]cc(C=O)s1 + [H], 115.0
C-C: C[C](C)C + O=Cc1cc[c]s1, 105.3
C-C: CC(C)(C)c1cc[c]s1 + [CH]=O, 105.0
C-H: CC(C)(C)c1ccc([C]=O)s1 + [H], 90.1
C-C: [CH3] + C[C](C)c1ccc(C=O)s1, 72.4

CC(C)c1nc2ccc(C3CC3)cc2[nH]1

C-H: CC(C)c1nc2[c]cc(C3CC3)cc2[nH]1 + [H], 114.2
C-H: CC(C)c1nc2ccc(C3CC3)[c]c2[nH]1 + [H], 113.0
C-C: CC(C)c1nc2cc[c]cc2[nH]1 + [CH]1CC1, 112.4
C-H: CC(C)c1nc2c[c]c(C3CC3)cc2[nH]1 + [H], 112.3
C-H: CC(C)c1nc2ccc(C3[CH]C3)cc2[nH]1 + [H], 107.9
C-C: C[CH]C + [c]1nc2ccc(C3CC3)cc2[nH]1, 107.2
C-H: [CH2]C(C)c1nc2ccc(C3CC3)cc2[nH]1 + [H], 101.6
C-H: CC(C)c1nc2ccc([C]3CC3)cc2[nH]1 + [H], 97.0
N-H: CC(C)C1=Nc2ccc(C3CC3)cc2[N]1 + [H], 95.1
C-H: C[C](C)c1nc2ccc(C3CC3)cc2[nH]1 + [H], 84.8
C-C: [CH3] + C[CH]c1nc2ccc(C3CC3)cc2[nH]1, 76.7

C=Cc1ccc(C(N)=O)cn1

C-C: [CH]=C + NC(=O)c1cc[c]nc1, 113.1
C-H: C=Cc1[c]cc(C(N)=O)cn1 + [H], 112.9
C-H: [CH]=Cc1ccc(C(N)=O)cn1 + [H], 111.4
C-H: C=Cc1c[c]c(C(N)=O)cn1 + [H], 110.8
N-H: C=Cc1ccc(C([NH])=O)cn1 + [H], 110.8
C-H: C=[C]c1ccc(C(N)=O)cn1 + [H], 105.6
C-H: C=Cc1ccc(C(N)=O)[c]n1 + [H], 104.1
C-C: C=Cc1cc[c]cn1 + N[C]=O, 101.4
C-N: C=Cc1ccc([C]=O)cn1 + [NH2], 98.5

COC(=O)c1cocc1F

C-F: COC(=O)c1[c]coc1 + [F], 126.2
C-H: COC(=O)c1co[c]c1F + [H], 122.2
C-H: COC(=O)c1[c]occ1F + [H], 121.0
C-C: CO[C]=O + Fc1[c]coc1, 114.2
C-O: C[O] + O=[C]c1cocc1F, 100.3
C-H: [CH2]OC(=O)c1cocc1F + [H], 99.4
C-O: [CH3] + [O]C(=O)c1cocc1F, 89.2